**Computed bonds broken and formed (gas phase, 298.15 K, bond dissociation enthalpies in kJ/mol, machine-learned potential, ±1.8 kJ/mol)**

O=CCSCS + hydrogen sulfide (S) -> O=CS + CSCS
Broken: C-C in O=CCSCS 323, S-H in hydrogen sulfide (S) 380
Formed: C-S in O=CS 309, C-H in CSCS 396
ΔH = 703 - 705 = -2 kJ/mol